# Geometry (calculated, isolated molecules, Å, at the energy minimum)

39
C13H26
H 0.61 -1.60 -2.03
C -0.48 2.32 0.16
C -0.17 -1.33 2.88
H 2.14 -1.01 -2.65
H 2.44 0.81 -0.92
H -1.12 -3.48 1.47
H -0.69 3.30 0.59
H 0.33 -2.87 0.68
H 0.84 1.34 -4.20
H -0.53 -2.14 3.52
H -3.02 -1.12 0.96
H 0.91 2.60 -2.98
H 1.29 -1.18 -0.06
H -2.78 -2.10 2.40
H 2.32 1.58 -3.26
H 1.60 2.41 0.66
H -1.24 -2.69 -0.10
H -2.66 -0.35 2.50
C -0.86 1.23 1.15
H 0.71 -0.99 -3.67
C -0.51 -0.17 0.63
H -1.92 1.30 1.38
H -0.32 1.40 2.09
C 1.06 -0.84 -2.65
C -0.95 -1.33 1.56
H 1.25 3.02 -0.94
C 0.98 -0.19 0.27
C 0.74 0.57 -2.17
H -0.30 -0.40 3.43
H -1.10 2.24 -0.73
C 0.99 2.23 -0.23
C 1.35 0.85 -0.79
C 1.23 1.58 -3.21
H 1.56 0.03 1.18
C -2.44 -1.21 1.88
H -1.08 -0.32 -0.30
C -0.73 -2.67 0.86
H -0.35 0.66 -2.11
H 0.90 -1.49 2.72

Structure: CC(C)[C@H]1CCC[C@H](C(C)(C)C)C1